# Vibrations, calculated (isolated molecules, harmonic)

## NC(=O)CCON=O, C3H6N2O3

Harmonic vibrations (cm^-1): 22, 45, 110, 172, 231, 314, 335, 373, 476, 536, 569, 609, 721, 774, 826, 908, 1009, 1047, 1115, 1125, 1227, 1301, 1349, 1400, 1415, 1466, 1497, 1631, 1718, 1766, 3057, 3073, 3127, 3133, 3594, 3736
Zero-point energy: 65.5 kcal/mol
Entropy at 298.15 K (vibrations below 60 cm^-1 counted as 60): 386.7 J/(mol K)
Rotational constants (GHz): 5.331, 1.014, 0.914

## NC(=O)CCc1ccco1, C7H9NO2

Harmonic vibrations (cm^-1): 38, 59, 64, 148, 203, 327, 392, 412, 443, 544, 573, 610, 635, 686, 744, 748, 803, 824, 880, 898, 926, 954, 986, 1024, 1036, 1095, 1119, 1171, 1185, 1233, 1242, 1273, 1326, 1363, 1409, 1422, 1482, 1497, 1554, 1634, 1649, 1771, 3051, 3072, 3112, 3135, 3259, 3270, 3291, 3585, 3717
Zero-point energy: 97.0 kcal/mol
Entropy at 298.15 K (vibrations below 60 cm^-1 counted as 60): 404.0 J/(mol K)
Rotational constants (GHz): 2.556, 0.921, 0.872